Vibrations of CC(=O)N[C@H]1C[C@H]2CCCCC[C@@H]2[C@@H]1C(F)(F)F, C13H20F3NO, calculated (isolated molecules, harmonic)

Harmonic vibrations (cm^-1): 32, 47, 64, 76, 83, 93, 127, 151, 162, 196, 212, 250, 280, 300, 316, 322, 333, 370, 401, 415, 468, 482, 493, 511, 536, 577, 583, 644, 648, 702, 745, 769, 773, 820, 862, 890, 901, 910, 928, 971, 981, 1011, 1023, 1044, 1048, 1060, 1076, 1095, 1096, 1121, 1130, 1141, 1161, 1168, 1175, 1207, 1214, 1241, 1246, 1277, 1279, 1283, 1297, 1312, 1315, 1328, 1342, 1344, 1355, 1374, 1384, 1397, 1399, 1404, 1407, 1412, 1419, 1428, 1480, 1489, 1491, 1495, 1497, 1498, 1507, 1512, 1557, 1736, 3006, 3017, 3021, 3025, 3027, 3031, 3037, 3053, 3058, 3058, 3064, 3074, 3078, 3080, 3086, 3109, 3114, 3140, 3151, 3666
Zero-point energy: 203.8 kcal/mol
Entropy at 298.15 K (vibrations below 60 cm^-1 counted as 60): 557.2 J/(mol K)
Rotational constants (GHz): 0.566, 0.321, 0.245